Conformers of CC(C)(C)[C@@H](O)[C@H](O)CBr, calculated (isolated molecules, atoms numbered as in the SMILES, hydrogens last, machine-learned potential, ±0.4 kJ/mol)

| conformer | shape | relative energy (kJ/mol) |
| --- | --- | --- |
| 1 | C1-C2-C5-O6 61°; C2-C5-O6-H21 85°; C2-C5-C7-O8 -76°; C5-C7-O8-H23 -166°; C5-C7-C9-Br10 176°; hydrogen bond O6-H···O8 2.14 Å | 0.00 |
| 2 | C1-C2-C5-O6 175°; C2-C5-O6-H21 -161°; C2-C5-C7-O8 -89°; C5-C7-O8-H23 -22°; C5-C7-C9-Br10 56°; hydrogen bond O8-H···O6 1.99 Å | 2.36 |
| 3 | C1-C2-C5-O6 58°; C2-C5-O6-H21 -62°; C2-C5-C7-O8 -79°; C5-C7-O8-H23 -37°; C5-C7-C9-Br10 -69°; hydrogen bond O8-H···O6 2.04 Å | 2.67 |
| 4 | C1-C2-C5-O6 179°; C2-C5-O6-H21 158°; C2-C5-C7-O8 -154°; C5-C7-O8-H23 -180°; C5-C7-C9-Br10 180°; hydrogen bond O6-H···O8 1.92 Å | 8.84 |
| 5 | C1-C2-C5-O6 162°; C2-C5-O6-H21 166°; C2-C5-C7-O8 -172°; C5-C7-O8-H23 -78°; C5-C7-C9-Br10 61°; hydrogen bond O6-H···O8 2.06 Å | 9.17 |